**Reaction enthalpies from bond strengths (calculated, gas phase, 298.15 K, bond dissociation enthalpies in kJ/mol, machine-learned potential, ±2 kJ/mol)**

C#Cc1c[nH]c(CC)n1 + hydrogen, [H][H] → CCc1ncc[nH]1 + acetylene, C#C: ΔH -8.9 kJ/mol
  broken: C-C in C#Cc1c[nH]c(CC)n1 603.6, H-H in hydrogen, [H][H] 435.4
  formed: C-H in CCc1ncc[nH]1 490.7, C-H in acetylene, C#C 557.2